**Reaction enthalpies from bond strengths, computed (isolated molecules, 298.15 K, bond dissociation enthalpies in kJ/mol, ±2 kJ/mol)**

COc1ccc(C2CC2)s1 + water, O → hydroxycyclopropane, OC1CC1 + 2-methoxythiophene, COc1cccs1
Broken: C-C in COc1ccc(C2CC2)s1 491.0, O-H in water, O 496.4
Formed: C-O in hydroxycyclopropane, OC1CC1 429.6, C-H in 2-methoxythiophene, COc1cccs1 493.2
ΔH = 987.4 - 922.8 = 64.6 kJ/mol